Calculated reaction energies (gas phase, 298.15 K, ±3 kJ/mol)

reaction: type, reaction enthalpy (kJ/mol), ΔG (kJ/mol), log10 K
FC(F)(F)c1ccc(CN=C=S)c(Cl)c1 + Cl (hydrogen chloride) = FC(F)(F)c1ccc(CN=C=S)cc1 + ClCl (chlorine): reverse of the chlorination of the aromatic ring, 122, 118, -20.8
FC(F)(F)c1ccc(C(Cl)N=C=S)cc1 + Cl (hydrogen chloride) = FC(F)(F)c1ccc(CN=C=S)cc1 + ClCl (chlorine): reverse of the chlorination of a saturated carbon, 114, 111, -19.4
FC(F)C(Cl)N=C=S + Cl (hydrogen chloride) = FC(F)CN=C=S + ClCl (chlorine): reverse of the chlorination of a saturated carbon, 106, 102, -17.9
CCN=C=S + FCF = FC(F)CN=C=S + C (methane): reverse of the exchange of groups with methane, -22, -14, 2.4